Calculated deprotonation enthalpies (isolated molecules, 298.15 K, from a machine-learned potential, ±2 kJ/mol)

C=CCC(C=C)OCC=CN:

ion formed,atom,deprotonation enthalpy (kJ/mol)
C=CCC(C=C)OCC=C[NH-],N,1533.8

C=CCC=CCOC(C=C)CC(=O)O:

ion formed,atom,deprotonation enthalpy (kJ/mol)
C=CCC=CCOC(C=C)CC(=O)[O-],O,1425.2
C=CCC=CCOC(C=C)[CH-]C(=O)O,C,1508.0

C=CCC=CCOC(C=C)S(C)(=O)=O:

ion formed,atom,deprotonation enthalpy (kJ/mol)
C=CCC=CCO[C-](C=C)S(C)(=O)=O,C,1481.5
C=CCC=CCOC(C=C)S([CH2-])(=O)=O,C,1521.9